Conformers of CNC[Si@@](C)(c1nnc[nH]1)[C@H](/C=N\O)C(C)=O (computed, gas phase, atoms numbered as in the SMILES, hydrogens last, machine-learned potential, ±0.1 kcal/mol)

conformer: shape | energy above the lowest (kcal/mol)
1: C1-N2-C3-Si4 -178°; N2-C3-Si4-C5 -170°; C3-Si4-C6-N7 -73°; C3-Si4-C11-C12 71°; Si4-C11-C12-N13 94°; hydrogen bond N10-H···O17 1.92 Å | 0.00
2: C1-N2-C3-Si4 -176°; N2-C3-Si4-C5 -63°; C3-Si4-C6-N7 149°; C3-Si4-C11-C12 -63°; Si4-C11-C12-N13 93°; hydrogen bond N10-H···N2 2.16 Å | 0.02
3: C1-N2-C3-Si4 178°; N2-C3-Si4-C5 -148°; C3-Si4-C6-N7 -179°; C3-Si4-C11-C12 104°; Si4-C11-C12-N13 -67°; hydrogen bond N2-H···O17 2.11 Å; hydrogen bond N10-H···N2 2.07 Å | 0.33
4: C1-N2-C3-Si4 72°; N2-C3-Si4-C5 -84°; C3-Si4-C6-N7 165°; C3-Si4-C11-C12 -69°; Si4-C11-C12-N13 99°; hydrogen bond N10-H···N2 2.05 Å | 1.01
5: C1-N2-C3-Si4 77°; N2-C3-Si4-C5 164°; C3-Si4-C6-N7 -77°; C3-Si4-C11-C12 65°; Si4-C11-C12-N13 94°; hydrogen bond N10-H···O17 1.92 Å | 1.20